Calculated reaction thermochemistry (gas phase, 298.15 K, ±0.02 eV):

reaction	type	heat of reaction (eV)	Gibbs energy of reaction (eV)
CCO + OCCF ⇌ OCC(F)CO + C	reverse of the exchange of groups with methane	-0.285	-0.191
C=C(O)CC(F)F + O ⇌ OCC(O)CC(F)F	reverse of the loss of water	-0.246	0.234
CC(O)Cc1ccc(C(F)(F)F)cc1 + CO ⇌ OCC(O)Cc1ccc(C(F)(F)F)cc1 + C	reverse of the exchange of groups with methane	-0.280	-0.183
C=C(S)CS + O ⇌ OCC(S)CS	reverse of the loss of water	-0.323	0.164
C=C([SiH3])CBr + O ⇌ OCC([SiH3])CBr	reverse of the loss of water	-0.363	0.124
OCC([SiH3])(Cl)CO + Cl ⇌ OCC([SiH3])CO + ClCl	reverse of the chlorination of a saturated carbon	1.349	1.310
NC(CO)CCO + Br ⇌ OCCC(Br)CO + N	reverse of the exchange of bromine for amino	-0.185	-0.220
CCO + OCCCCF ⇌ OCCC(CO)CF + C	reverse of the exchange of groups with methane	-0.203	-0.099